Calculated conformers of C=C[C@H](O/C=C/CC#N)C(=O)OC (gas phase, atoms numbered as in the SMILES, hydrogens last, from a machine-learned potential, ±0.1 kcal/mol)

conformer	shape	energy above the lowest (kcal/mol)
1	C1-C2-C3-O4 2°; C2-C3-O4-C5 174°; C3-O4-C5-C6 -2°; C5-C6-C7-C8 -114°; C2-C3-C10-O11 -85°	0.00
2	C1-C2-C3-O4 -132°; C2-C3-O4-C5 173°; C3-O4-C5-C6 -1°; C5-C6-C7-C8 0°; C2-C3-C10-O11 -103°	0.08
3	C1-C2-C3-O4 -132°; C2-C3-O4-C5 172°; C3-O4-C5-C6 0°; C5-C6-C7-C8 118°; C2-C3-C10-O11 -101°	0.56
4	C1-C2-C3-O4 -132°; C2-C3-O4-C5 173°; C3-O4-C5-C6 -2°; C5-C6-C7-C8 3°; C2-C3-C10-O11 83°	0.57
5	C1-C2-C3-O4 -130°; C2-C3-O4-C5 176°; C3-O4-C5-C6 170°; C5-C6-C7-C8 -1°; C2-C3-C10-O11 93°	1.64